Electron affinities of radicals, calculated (isolated molecules, 298.15 K, ±0.6 kcal/mol):

radical: anion; electron affinity (kcal/mol)
[C]#CC(c1ccccc1)c1ccc(Cl)cc1: [C-]#CC(c1ccccc1)c1ccc(Cl)cc1; 78.7